## Computed proton affinities (gas phase, 298.15 K, from a machine-learned potential, ±2 kJ/mol)

### c1cncnc1

ion formed,atom,proton affinity (kJ/mol)
c1cnc[nH+]c1,N,886.4

### c1coc(-c2ccncn2)c1

ion formed,atom,proton affinity (kJ/mol)
c1coc(-c2cc[nH+]cn2)c1,N,932.1
c1coc(-c2ccnc[nH+]2)c1,N,922.2